Effects of one substituent (calculated, gas phase, 298.15 K, from a machine-learned potential, ±0.6 kcal/mol)

**Bond dissociation enthalpy**

substituent: molecule, product, bond dissociation enthalpy (kcal/mol)
chloro: CN(C)c1cccc(Cl)c1, CN(C)c1[c]ccc(Cl)c1 + [H], 111.9
H: dimethylaminobenzene (CN(C)c1ccccc1), CN(C)c1[c]cccc1 + [H], 111.1
4-cyanophenyl: CN(C)c1cccc(-c2ccc(C#N)cc2)c1, CN(C)c1[c]ccc(-c2ccc(C#N)cc2)c1 + [H], 111.6
4-methoxyphenyl: COc1ccc(-c2cccc(N(C)C)c2)cc1, COc1ccc(-c2cc[c]c(N(C)C)c2)cc1 + [H], 111.5
methylsulfonyl: CN(C)c1cccc(S(C)(=O)=O)c1, CN(C)c1[c]ccc(S(C)(=O)=O)c1 + [H], 111.5
aminomethyl: CN(C)c1cccc(CN)c1, CN(C)c1[c]ccc(CN)c1 + [H], 111.3
amino: CN(C)c1cccc(N)c1, CN(C)c1[c]ccc(N)c1 + [H], 112.2
carbamoyl: CN(C)c1cccc(C(N)=O)c1, CN(C)c1[c]ccc(C(N)=O)c1 + [H], 111.4
mercapto: CN(C)c1cccc(S)c1, CN(C)c1[c]ccc(S)c1 + [H], 111.9
hydroxymethyl: CN(C)c1cccc(CO)c1, CN(C)c1[c]ccc(CO)c1 + [H], 111.4
nitro: CN(C)c1cccc([N+](=O)[O-])c1, CN(C)c1[c]ccc([N+](=O)[O-])c1 + [H], 111.8
2-thienyl: CN(C)c1cccc(-c2cccs2)c1, CN(C)c1[c]ccc(-c2cccs2)c1 + [H], 111.6

H: COP(=O)(OC)Oc1cccc(C)c1, COP(=O)(OC)Oc1[c]c(C)ccc1 + [H], 115.0
nitro: COP(=O)(OC)Oc1cccc(C[N+](=O)[O-])c1, COP(=O)(OC)Oc1[c]c(C[N+](=O)[O-])ccc1 + [H], 114.7
methylthio: COP(=O)(OC)Oc1cccc(CSC)c1, COP(=O)(OC)Oc1[c]c(CSC)ccc1 + [H], 113.9
chloro: COP(=O)(OC)Oc1cccc(CCl)c1, COP(=O)(OC)Oc1[c]c(CCl)ccc1 + [H], 114.9
fluoro: COP(=O)(OC)Oc1cccc(CF)c1, COP(=O)(OC)Oc1[c]c(CF)ccc1 + [H], 114.8
mercapto: COP(=O)(OC)Oc1cccc(CS)c1, COP(=O)(OC)Oc1[c]c(CS)ccc1 + [H], 114.5
ethynyl: C#CCc1cccc(OP(=O)(OC)OC)c1, C#CCc1[c]c(OP(=O)(OC)OC)ccc1 + [H], 114.7

**Oxime formation with NO**

substituent: molecule, product, reaction enthalpy (kcal/mol)
carbamoyl: NC(=O)CC(=O)c1cccc(C(N)=O)c1, NC(=O)CC(=NO)c1cccc(C(N)=O)c1 + O, -10.2
trifluoromethyl: NC(=O)c1cccc(C(=O)CC(F)(F)F)c1, NC(=O)c1cccc(C(CC(F)(F)F)=NO)c1 + O, -11.3
methoxy: COCC(=O)c1cccc(C(N)=O)c1, COCC(=NO)c1cccc(C(N)=O)c1 + O, -10.3
amino: NCC(=O)c1cccc(C(N)=O)c1, NCC(=NO)c1cccc(C(N)=O)c1 + O, -8.9
vinyl: C=CCC(=O)c1cccc(C(N)=O)c1, C=CCC(=NO)c1cccc(C(N)=O)c1 + O, -10.7
cyclopropyl: NC(=O)c1cccc(C(=O)CC2CC2)c1, NC(=O)c1cccc(C(CC2CC2)=NO)c1 + O, -10.0
phenyl: NC(=O)c1cccc(C(=O)Cc2ccccc2)c1, NC(=O)c1cccc(C(Cc2ccccc2)=NO)c1 + O, -9.4
methyl: CCC(=O)c1cccc(C(N)=O)c1, CCC(=NO)c1cccc(C(N)=O)c1 + O, -9.4
methoxycarbonyl: COC(=O)CC(=O)c1cccc(C(N)=O)c1, COC(=O)CC(=NO)c1cccc(C(N)=O)c1 + O, -10.1
nitro: NC(=O)c1cccc(C(=O)C[N+](=O)[O-])c1, NC(=O)c1cccc(C(C[N+](=O)[O-])=NO)c1 + O, -11.4
cyano: N#CCC(=O)c1cccc(C(N)=O)c1, N#CCC(=NO)c1cccc(C(N)=O)c1 + O, -10.5
methylthio: CSCC(=O)c1cccc(C(N)=O)c1, CSCC(=NO)c1cccc(C(N)=O)c1 + O, -10.0